Conformers, computed (gas phase, atoms numbered as in the SMILES, hydrogens last, machine-learned potential, ±0.004 eV):

O=C(/C=C\CCl)CO:

conformer  shape                                                                                                  ΔE (eV)
1          O1-C2-C3-C4 12°; C3-C4-C5-Cl6 157°; O1-C2-C7-O8 0°; C2-C7-O8-H15 0°; hydrogen bond O8-H···O1 2.02 Å    0.000
2          O1-C2-C3-C4 15°; C3-C4-C5-Cl6 145°; O1-C2-C7-O8 0°; C2-C7-O8-H15 1°; hydrogen bond O8-H···O1 2.02 Å    0.000
3          O1-C2-C3-C4 179°; C3-C4-C5-Cl6 110°; O1-C2-C7-O8 3°; C2-C7-O8-H15 -3°; hydrogen bond O8-H···O1 1.97 Å  0.125
4          O1-C2-C3-C4 20°; C3-C4-C5-Cl6 144°; O1-C2-C7-O8 -160°; C2-C7-O8-H15 74°                                0.163

CC(=O)[C@@]12CCCC[C@@H]1CCN2C(F)F:

conformer  shape                                                                                               ΔE (eV)
1          C1-C2-C4-C5 -172°; C11-N12-C13-F14 -54°; C2 on C4 axial; N12 on C4 equatorial; C10 on C9 axial      0.000
2          C1-C2-C4-C5 165°; C11-N12-C13-F14 176°; C2 on C4 axial; N12 on C4 equatorial; C10 on C9 axial       0.056
3          C1-C2-C4-C5 -42°; C11-N12-C13-F14 173°; C2 on C4 equatorial; N12 on C4 axial; C10 on C9 equatorial  0.079
4          C1-C2-C4-C5 26°; C11-N12-C13-F14 164°; C2 on C4 axial; N12 on C4 equatorial; C10 on C9 axial        0.187
5          C1-C2-C4-C5 30°; C11-N12-C13-F14 54°                                                                0.197

OCC[C@@]12CCCCCC[C@@H]1CCCC2:

conformer  shape                                                                                                          ΔE (eV)
1          H16-O1-C2-C3 59°; O1-C2-C3-C4 175°; C2-C3-C4-C5 57°; C3 on C4 axial; C5 on C4 equatorial; C10 on C11 axial     0.000
2          H16-O1-C2-C3 -58°; O1-C2-C3-C4 180°; C2-C3-C4-C5 57°; C3 on C4 axial; C5 on C4 equatorial; C10 on C11 axial    0.003
3          H16-O1-C2-C3 -59°; O1-C2-C3-C4 -174°; C2-C3-C4-C5 -64°; C3 on C4 axial; C5 on C4 equatorial; C10 on C11 axial  0.044
4          H16-O1-C2-C3 65°; O1-C2-C3-C4 82°; C2-C3-C4-C5 -59°; C3 on C4 axial; C5 on C4 equatorial; C10 on C11 axial     0.115
5          H16-O1-C2-C3 58°; O1-C2-C3-C4 178°; C2-C3-C4-C5 -59°; C3 on C4 axial; C5 on C4 equatorial; C10 on C11 axial    0.116